Geometry and vibrations, computed (gas phase, Å, at the energy minimum)

O=[N+]([O-])CN=C=S, C2H2N2O2S

9
C2H2N2O2S
H 0.55 -1.10 1.29
C -0.09 1.84 0.21
C 0.59 -0.50 0.39
N 0.45 0.87 0.67
S -0.70 3.20 -0.26
H 1.51 -0.71 -0.15
O -1.34 -0.29 -0.96
N -0.51 -1.05 -0.50
O -0.45 -2.26 -0.68

Vibrational wavenumbers, cm⁻¹: 31, 56, 92, 313, 429, 456, 550, 578, 708, 767, 900, 1046, 1229, 1280, 1356, 1397, 1489, 1639, 2076, 3096, 3161
Zero-point energy: 1.404 eV
Entropy at 298.15 K (vibrations below 60 cm^-1 counted as 60): 359.0 J/(mol K)
Rotational constants (GHz): 6.761, 1.144, 0.987

S=C=NCBr, C2H2BrNS

7
C2H2BrNS
H -1.34 -1.13 -0.17
S 1.46 2.34 -1.28
Br -1.02 0.35 1.79
H 0.10 -1.62 0.78
C 0.83 0.97 -0.85
C -0.43 -0.79 0.32
N 0.40 -0.12 -0.60

Vibrational wavenumbers, cm⁻¹: 28, 60, 306, 447, 521, 625, 725, 900, 1181, 1239, 1292, 1496, 2089, 3111, 3176
Zero-point energy: 1.066 eV
Entropy at 298.15 K (vibrations below 60 cm^-1 counted as 60): 343.1 J/(mol K)
Rotational constants (GHz): 6.732, 1.011, 0.884

S=C=NCC1CC1, C5H7NS

14
C5H7NS
C -0.05 0.59 0.33
C 1.21 0.72 1.13
N -1.01 -0.32 -1.72
H 1.01 -0.01 -1.43
H -0.14 -0.78 2.08
C 0.42 -0.55 1.18
H 0.04 1.44 -1.64
S -2.96 -2.22 -1.24
H 0.82 -1.42 0.67
H 1.20 1.37 2.00
H -0.92 1.14 0.68
C -1.83 -1.14 -1.46
C 0.06 0.47 -1.16
H 2.15 0.71 0.59

Vibrational wavenumbers, cm⁻¹: 26, 49, 135, 242, 342, 424, 456, 541, 706, 777, 814, 852, 915, 957, 1021, 1055, 1082, 1133, 1138, 1188, 1201, 1228, 1295, 1360, 1429, 1476, 1501, 1522, 2115, 3051, 3102, 3147, 3152, 3176, 3235, 3247
Zero-point energy: 3.043 eV
Entropy at 298.15 K (vibrations below 60 cm^-1 counted as 60): 365.3 J/(mol K)
Rotational constants (GHz): 5.500, 1.045, 0.915

S=C=NCc1ccccc1, C8H7NS

17
C8H7NS
C -2.69 -1.36 -0.22
H -1.34 1.47 -0.26
H 2.62 1.26 -1.89
C 1.87 0.90 -1.20
C -1.11 -0.54 1.54
C 1.20 -0.61 0.56
H 1.44 -1.42 1.23
C -0.06 -0.03 0.59
H 0.37 2.30 -1.84
C -0.35 1.02 -0.28
N -2.16 -1.25 0.85
H -1.58 0.29 2.08
H 3.15 -0.60 -0.35
C 0.61 1.48 -1.17
C 2.17 -0.14 -0.33
H -0.68 -1.21 2.27
S -3.45 -1.58 -1.58

Vibrational wavenumbers, cm⁻¹: 6, 36, 63, 152, 297, 336, 408, 454, 474, 510, 608, 627, 703, 709, 772, 828, 857, 929, 967, 988, 1009, 1020, 1049, 1104, 1128, 1175, 1200, 1236, 1257, 1333, 1359, 1380, 1490, 1503, 1535, 1637, 1655, 2105, 3060, 3114, 3174, 3176, 3190, 3200, 3211
Zero-point energy: 3.535 eV
Entropy at 298.15 K (vibrations below 60 cm^-1 counted as 60): 401.4 J/(mol K)
Rotational constants (GHz): 2.151, 0.658, 0.574

S=C=NCc1ccncc1, C7H6N2S

16
C7H6N2S
H 1.91 -2.58 0.46
C 0.94 -0.69 0.13
H -2.40 -0.41 -0.20
S 2.15 4.54 -0.04
H -1.05 1.84 0.53
C -0.28 -0.06 -0.05
H 1.86 -0.12 0.15
C -0.41 1.43 -0.25
C -1.42 -0.85 -0.06
C -1.30 -2.22 0.13
N 0.86 2.10 -0.21
H -0.88 1.63 -1.21
C 0.96 -2.07 0.31
H -2.17 -2.85 0.13
C 1.36 3.17 -0.13
N -0.13 -2.84 0.31

Vibrational wavenumbers, cm⁻¹: 16, 39, 64, 191, 210, 324, 383, 456, 480, 501, 568, 676, 735, 796, 806, 823, 888, 974, 999, 1007, 1008, 1090, 1105, 1139, 1223, 1243, 1267, 1275, 1347, 1389, 1446, 1482, 1532, 1616, 1651, 2116, 3037, 3080, 3173, 3177, 3189, 3210
Zero-point energy: 3.207 eV
Entropy at 298.15 K (vibrations below 60 cm^-1 counted as 60): 401.5 J/(mol K)
Rotational constants (GHz): 4.637, 0.434, 0.398

C#CCN=[N+]=[N-], C3H3N3

9
C3H3N3
N -0.68 0.84 1.11
N -2.62 -0.30 0.39
N -1.67 0.23 0.67
C 0.79 -0.44 -0.38
H 0.24 1.57 -0.65
C 1.00 -1.54 -0.83
C 0.45 0.87 0.17
H 1.20 -2.50 -1.22
H 1.29 1.27 0.74

Vibrational wavenumbers, cm⁻¹: 55, 159, 248, 306, 510, 570, 653, 681, 708, 895, 966, 1013, 1253, 1290, 1372, 1497, 2179, 2182, 3049, 3135, 3462
Zero-point energy: 1.623 eV
Entropy at 298.15 K (vibrations below 60 cm^-1 counted as 60): 327.4 J/(mol K)
Rotational constants (GHz): 7.147, 2.832, 2.110